Isomers (computed, isolated molecules, 298.15 K):

C16H22O2S (±0.3 kcal/mol)

{"isomer": "CO[C@@]1(Oc2ccccc2)CCC[C@@H]2CCCS[C@H]21", "relative_enthalpy_kcal_per_mol": 0.0}
{"isomer": "CO[C@@]1(Oc2ccccc2)CCC[C@H]2CCCS[C@H]21", "relative_enthalpy_kcal_per_mol": 1.7}
{"isomer": "CO[C@@]1(Oc2ccccc2)CCC[C@@H]2CCCS[C@@H]21", "relative_enthalpy_kcal_per_mol": 2.6}
{"isomer": "CO[C@@]1(Oc2ccccc2)CCC[C@H]2CCCS[C@@H]21", "relative_enthalpy_kcal_per_mol": 3.3}

C13H9N5O4S (±1 kcal/mol)

{"isomer": "O=C(Oc1ncn(/C=N/[C@@H]2Oc3c[nH]cc3S2)n1)c1ccco1", "relative_enthalpy_kcal_per_mol": 0.0}
{"isomer": "O=S(=O)(Nc1cnc2ccccc2c1)[C@@H]1Oc2cnnnc2O1", "relative_enthalpy_kcal_per_mol": 11.7}
{"isomer": "CC(=O)c1nnc([N+](=O)[O-])c2c([C@@H](O)c3ncns3)cccc12", "relative_enthalpy_kcal_per_mol": 36.4}

C12H16OSi (±0.2 kcal/mol)

{"isomer": "C[Si](C)(C)c1cccc(/C=C/C=O)c1", "relative_enthalpy_kcal_per_mol": 0.0}
{"isomer": "C[Si](C)(C)c1cccc(/C=C\\C=O)c1", "relative_enthalpy_kcal_per_mol": 3.7}

C6H6N2OS (±0.5 kcal/mol)

{"isomer": "NC(=O)c1cc(S)ccn1", "relative_enthalpy_kcal_per_mol": 0.0}
{"isomer": "NC(=O)c1ncccc1S", "relative_enthalpy_kcal_per_mol": 0.7}
{"isomer": "NC(=O)c1ccnc(S)c1", "relative_enthalpy_kcal_per_mol": 4.3}
{"isomer": "NC(=O)c1cncc(S)c1", "relative_enthalpy_kcal_per_mol": 6.8}
{"isomer": "C=Cc1cc(S)nc(O)n1", "relative_enthalpy_kcal_per_mol": 17.5}
{"isomer": "CC(=O)c1cnc(S)nc1", "relative_enthalpy_kcal_per_mol": 18.5}
{"isomer": "CC(=O)c1cnc(S)cn1", "relative_enthalpy_kcal_per_mol": 22.2}
{"isomer": "c1ncc2c(n1)OCSC2", "relative_enthalpy_kcal_per_mol": 24.3}
{"isomer": "CSc1cnc(C=O)cn1", "relative_enthalpy_kcal_per_mol": 29.3}
{"isomer": "CC(=O)c1ccc(S)nn1", "relative_enthalpy_kcal_per_mol": 39.1}
{"isomer": "N#CCCOC(=S)CC#N", "relative_enthalpy_kcal_per_mol": 41.2}
{"isomer": "CC(=O)c1ccnnc1S", "relative_enthalpy_kcal_per_mol": 44.8}